**Conformers of CC/C=N\OC(=O)CCCl, calculated (gas phase, atoms numbered as in the SMILES, hydrogens last, ±0.4 kJ/mol)**

| conformer | shape | ΔE (kJ/mol) |
| --- | --- | --- |
| 1 | C1-C2-C3-N4 83°; C3-N4-O5-C6 178°; N4-O5-C6-O7 180°; O5-C6-C8-C9 -180°; C6-C8-C9-Cl10 180° | 0.0 |
| 2 | C1-C2-C3-N4 -90°; C3-N4-O5-C6 -176°; N4-O5-C6-O7 0°; O5-C6-C8-C9 180°; C6-C8-C9-Cl10 178° | 3.7 |